# Proton affinities (computed, gas phase, 298.15 K, machine-learned potential, ±2 kJ/mol)

## Fc1ccc(S)cn1

ion formed: atom | proton affinity (kJ/mol)
- Fc1ccc(S)c[nH+]1: N | 880
- Fc1ccc([SH2+])cn1: S | 751

## N#Cc1ccc(-c2ccccc2)nc1

- N#Cc1ccc(-c2ccccc2)[nH+]c1: N | 907
- [NH+]#Cc1ccc(-c2ccccc2)nc1: N | 814

## N#Cc1ccc(Br)cn1

- N#Cc1ccc(Br)c[nH+]1: N | 854
- [NH+]#Cc1ccc(Br)cn1: N | 793

## N#Cc1ccc(Br)nc1

- N#Cc1ccc(Br)[nH+]c1: N | 855
- [NH+]#Cc1ccc(Br)nc1: N | 783

## N#Cc1ccc(C#N)nc1

- N#Cc1ccc(C#N)[nH+]c1: N | 821
- N#Cc1ccc(C#[NH+])nc1: N | 765
- N#Cc1ccc(C#[NH+])cn1: N | 756

## N#Cc1ccc(C(=O)O)cn1

- N#Cc1ccc(C(=O)O)c[nH+]1: N | 858
- [NH+]#Cc1ccc(C(=O)O)cn1: N | 786
- N#Cc1ccc(C(O)=[OH+])cn1: O | 762